Conformers, computed (gas phase, atoms numbered as in the SMILES, hydrogens last, machine-learned potential, ±0.4 kJ/mol)

C=C(B(O)O)[C@@H](C)[C@@H](CCO)Oc1n[nH]c(S(C)(=O)=O)c1F

conformer: shape, energy above the lowest (kJ/mol)
1: C1-C2-B3-O4 -177°; C2-B3-O4-H25 -177°; C2-B3-O5-H26 -180°; C1-C2-C6-C7 110°; C2-C6-C8-C9 55°; hydrogen bond O11-H···N14 2.05 Å, 0.00
2: C1-C2-B3-O4 -24°; C2-B3-O4-H25 -6°; C2-B3-O5-H26 180°; C1-C2-C6-C7 112°; C2-C6-C8-C9 51°, 7.71
3: C1-C2-B3-O4 -27°; C2-B3-O4-H25 -5°; C2-B3-O5-H26 180°; C1-C2-C6-C7 146°; C2-C6-C8-C9 -55°, 12.52
4: C1-C2-B3-O4 13°; C2-B3-O4-H25 3°; C2-B3-O5-H26 -180°; C1-C2-C6-C7 110°; C2-C6-C8-C9 61°, 14.06
5: C1-C2-B3-O4 -156°; C2-B3-O4-H25 -178°; C2-B3-O5-H26 3°; C1-C2-C6-C7 105°; C2-C6-C8-C9 65°, 16.50

C=C(B(O)O)[C@@](CO)(COC(F)(F)F)c1ncc(Br)cn1

1: C1-C2-B3-O4 147°; C2-B3-O4-H24 -9°; C2-B3-O5-H25 176°; C1-C2-C6-C7 -101°; C2-C6-C7-O8 -70°; hydrogen bond O4-H···O8 1.76 Å; hydrogen bond O8-H···N16 2.02 Å, 0.00
2: C1-C2-B3-O4 -129°; C2-B3-O4-H24 6°; C2-B3-O5-H25 9°; C1-C2-C6-C7 -43°; C2-C6-C7-O8 -178°; hydrogen bond O4-H···O10 2.04 Å, 25.38
3: C1-C2-B3-O4 -178°; C2-B3-O4-H24 179°; C2-B3-O5-H25 -179°; C1-C2-C6-C7 -14°; C2-C6-C7-O8 -56°; hydrogen bond O8-H···N16 2.05 Å, 28.51
4: C1-C2-B3-O4 142°; C2-B3-O4-H24 -178°; C2-B3-O5-H25 -8°; C1-C2-C6-C7 169°; C2-C6-C7-O8 -174°, 32.34
5: C1-C2-B3-O4 41°; C2-B3-O4-H24 9°; C2-B3-O5-H25 178°; C1-C2-C6-C7 -51°; C2-C6-C7-O8 -172°, 34.63

C=C(B(O)O)[C@@]12N[C@@H]1C[C@H]2F

1: C1-C2-B3-O4 -159°; C2-B3-O4-H14 -179°; C2-B3-O5-H15 5°; C1-C2-C6-N7 130°; hydrogen bond N7-H···O4 2.20 Å, 0.00
2: C1-C2-B3-O4 4°; C2-B3-O4-H14 -179°; C2-B3-O5-H15 -179°; C1-C2-C6-N7 132°; hydrogen bond N7-H···O5 2.29 Å, 12.00
3: C1-C2-B3-O4 157°; C2-B3-O4-H14 178°; C2-B3-O5-H15 176°; C1-C2-C6-N7 133°, 16.31
4: C1-C2-B3-O4 177°; C2-B3-O4-H14 179°; C2-B3-O5-H15 179°; C1-C2-C6-N7 -88°, 20.05

C=C(B(O)O)[C@@H]1O[C@@H](S(C)(=O)=O)CCS1

1: C1-C2-B3-O4 164°; C2-B3-O4-H18 -9°; C2-B3-O5-H19 178°; C1-C2-C6-O7 9°; O7-C8-S9-C10 -50°, 0.00
2: C1-C2-B3-O4 148°; C2-B3-O4-H18 2°; C2-B3-O5-H19 -6°; C1-C2-C6-O7 131°; O7-C8-S9-C10 -60°; hydrogen bond O4-H···O12 1.94 Å, 11.73
3: C1-C2-B3-O4 37°; C2-B3-O4-H18 5°; C2-B3-O5-H19 2°; C1-C2-C6-O7 -134°; O7-C8-S9-C10 -54°, 15.53
4: C1-C2-B3-O4 13°; C2-B3-O4-H18 -178°; C2-B3-O5-H19 6°; C1-C2-C6-O7 139°; O7-C8-S9-C10 -160°; C2 on C6 axial; S9 on C8 equatorial; hydrogen bond O5-H···O7 2.15 Å; hydrogen bond O5-H···O11 2.19 Å, 17.53
5: C1-C2-B3-O4 5°; C2-B3-O4-H18 -179°; C2-B3-O5-H19 178°; C1-C2-C6-O7 -128°; O7-C8-S9-C10 -51°, 27.08

C=C(B(O)O)c1cccc(Oc2cnnc(C)c2)c1

1: C1-C2-B3-O4 161°; C2-B3-O4-H22 -179°; C2-B3-O5-H23 -5°; C1-C2-C6-C7 -37°; C9-C10-O11-C12 91°, 0.00
2: C1-C2-B3-O4 24°; C2-B3-O4-H22 6°; C2-B3-O5-H23 0°; C1-C2-C6-C7 41°; C9-C10-O11-C12 -92°, 5.10
3: C1-C2-B3-O4 -154°; C2-B3-O4-H22 2°; C2-B3-O5-H23 6°; C1-C2-C6-C7 43°; C9-C10-O11-C12 136°, 5.95
4: C1-C2-B3-O4 177°; C2-B3-O4-H22 -179°; C2-B3-O5-H23 179°; C1-C2-C6-C7 138°; C9-C10-O11-C12 91°, 7.85
5: C1-C2-B3-O4 1°; C2-B3-O4-H22 179°; C2-B3-O5-H23 -179°; C1-C2-C6-C7 -41°; C9-C10-O11-C12 88°, 10.88

C=C(B(O)O)c1ccnn1CS[C@@H]1CNCO1

1: C1-C2-B3-O4 -15°; C2-B3-O4-H20 177°; C2-B3-O5-H21 -9°; C1-C2-C6-C7 110°; N9-N10-C11-S12 100°; hydrogen bond O5-H···O17 1.90 Å, 0.00
2: C1-C2-B3-O4 7°; C2-B3-O4-H20 -176°; C2-B3-O5-H21 -1°; C1-C2-C6-C7 119°; N9-N10-C11-S12 68°, 10.37
3: C1-C2-B3-O4 -175°; C2-B3-O4-H20 -180°; C2-B3-O5-H21 -179°; C1-C2-C6-C7 137°; N9-N10-C11-S12 -84°, 29.35
4: C1-C2-B3-O4 -177°; C2-B3-O4-H20 178°; C2-B3-O5-H21 -179°; C1-C2-C6-C7 52°; N9-N10-C11-S12 -87°, 30.15